Conformers (computed, gas phase, atoms numbered as in the SMILES, hydrogens last, machine-learned potential, ±0.4 kJ/mol)

Cc1c(C[C@]2(C)NC[C@@H](OC(F)(F)F)CS2)coc1C(F)(F)F

conformer	shape	ΔE (kJ/mol)
1	C2-C3-C4-C5 -99°; C3-C4-C5-C6 -65°; C8-C9-O10-C11 -135°; C9-O10-C11-F12 64°; O18-C19-C20-F21 -175°; C4 on C5 equatorial; C6 on C5 axial; O10 on C9 equatorial	0.00
2	C2-C3-C4-C5 -95°; C3-C4-C5-C6 -62°; C8-C9-O10-C11 -132°; C9-O10-C11-F12 -57°; O18-C19-C20-F21 -55°; C4 on C5 equatorial; C6 on C5 axial; O10 on C9 equatorial	0.01
3	C2-C3-C4-C5 -110°; C3-C4-C5-C6 52°; C8-C9-O10-C11 -101°; C9-O10-C11-F12 176°; O18-C19-C20-F21 -179°	6.79
4	C2-C3-C4-C5 -109°; C3-C4-C5-C6 52°; C8-C9-O10-C11 -143°; C9-O10-C11-F12 -176°; O18-C19-C20-F21 63°	7.38
5	C2-C3-C4-C5 -109°; C3-C4-C5-C6 52°; C8-C9-O10-C11 -138°; C9-O10-C11-F12 64°; O18-C19-C20-F21 -176°	7.54

c1ccc(C[C@H]2CC[C@H]2c2ccncc2)cc1

conformer	shape	ΔE (kJ/mol)
1	C3-C4-C5-C6 -56°; C4-C5-C6-C7 -175°; C8-C9-C10-C11 -176°	0.00
2	C3-C4-C5-C6 -61°; C4-C5-C6-C7 -175°; C8-C9-C10-C11 31°	1.01
3	C3-C4-C5-C6 -101°; C4-C5-C6-C7 74°; C8-C9-C10-C11 -13°	2.36
4	C3-C4-C5-C6 80°; C4-C5-C6-C7 75°; C8-C9-C10-C11 -171°	2.80
5	C3-C4-C5-C6 -99°; C4-C5-C6-C7 -46°; C8-C9-C10-C11 163°	5.77

c1ccc(C[C@H]2CC[C@@H]2c2ccncc2)cc1

conformer	shape	ΔE (kJ/mol)
1	C3-C4-C5-C6 -64°; C4-C5-C6-C7 -161°; C8-C9-C10-C11 136°	0.00
2	C3-C4-C5-C6 -85°; C4-C5-C6-C7 -175°; C8-C9-C10-C11 -116°	1.82
3	C3-C4-C5-C6 87°; C4-C5-C6-C7 -59°; C8-C9-C10-C11 -54°	3.48
4	C3-C4-C5-C6 -93°; C4-C5-C6-C7 69°; C8-C9-C10-C11 -50°	3.91
5	C3-C4-C5-C6 86°; C4-C5-C6-C7 69°; C8-C9-C10-C11 -26°	5.14

C=C(c1cnc2c(c1)C[C@H](Oc1cccs1)C2)P(C)C

conformer	shape	ΔE (kJ/mol)
1	C1-C2-C3-C4 -47°; C9-C10-O11-C12 169°; C10-O11-C12-C13 -1°; C1-C2-P18-C19 13°	0.00
2	C1-C2-C3-C4 46°; C9-C10-O11-C12 66°; C10-O11-C12-C13 -144°; C1-C2-P18-C19 -116°	0.56
3	C1-C2-C3-C4 -138°; C9-C10-O11-C12 75°; C10-O11-C12-C13 4°; C1-C2-P18-C19 -116°	1.60
4	C1-C2-C3-C4 -136°; C9-C10-O11-C12 177°; C10-O11-C12-C13 155°; C1-C2-P18-C19 -118°	3.23